**Conformers (computed, isolated molecules, atoms numbered as in the SMILES, hydrogens last, ±0.1 kcal/mol)**

N[C@@]12CCC[C@@H](O)[C@]1(O[C@@H]1CC[C@@H]3CC[C@@H]3N1)CCCCN2

conformer: shape | ΔE (kcal/mol)
1: H23-N1-C2-C3 -67°; C5-C6-O7-H32 -173°; C6-C8-O9-C10 -44°; C8-O9-C10-C11 -143°; hydrogen bond N1-H···O7 2.05 Å; hydrogen bond O7-H···N17 1.83 Å | 0.00
2: H23-N1-C2-C3 148°; C5-C6-O7-H32 -172°; C6-C8-O9-C10 -48°; C8-O9-C10-C11 -140°; hydrogen bond N1-H···O7 2.01 Å; hydrogen bond O7-H···N17 1.85 Å | 0.08
3: H23-N1-C2-C3 -69°; C5-C6-O7-H32 -71°; C6-C8-O9-C10 -76°; C8-O9-C10-C11 -147°; hydrogen bond N17-H···O7 2.08 Å | 2.23
4: H23-N1-C2-C3 -178°; C5-C6-O7-H32 -67°; C6-C8-O9-C10 -77°; C8-O9-C10-C11 -148°; hydrogen bond N17-H···O7 2.08 Å | 2.98
5: H23-N1-C2-C3 -178°; C5-C6-O7-H32 88°; C6-C8-O9-C10 -26°; C8-O9-C10-C11 -79°; hydrogen bond O7-H···N1 1.87 Å | 4.47

C[C@@H](n1nnnc1N(C)CCl)[C@@]12CCN[C@@]1(NN)N(CO)CS2

1: C1-C2-N3-N4 51°; N6-C7-N8-C9 -100°; C7-N8-C10-Cl11 160°; C1-C2-C12-C13 80°; N15-C16-N17-N18 47° | 0.00
2: C1-C2-N3-N4 68°; N6-C7-N8-C9 18°; C7-N8-C10-Cl11 69°; C1-C2-C12-C13 -35°; N15-C16-N17-N18 43° | 0.09
3: C1-C2-N3-N4 69°; N6-C7-N8-C9 16°; C7-N8-C10-Cl11 69°; C1-C2-C12-C13 -38°; N15-C16-N17-N18 -2° | 0.85
4: C1-C2-N3-N4 97°; N6-C7-N8-C9 13°; C7-N8-C10-Cl11 -67°; C1-C2-C12-C13 -38°; N15-C16-N17-N18 42° | 1.74
5: C1-C2-N3-N4 59°; N6-C7-N8-C9 12°; C7-N8-C10-Cl11 64°; C1-C2-C12-C13 18°; N15-C16-N17-N18 64° | 1.96

C[C@@H](n1nnnc1N(C)CCl)[C@@]12CCN[C@]1(NN)N(CO)CS2

1: C1-C2-N3-N4 59°; N6-C7-N8-C9 -103°; C7-N8-C10-Cl11 158°; C1-C2-C12-C13 65°; N15-C16-N17-N18 69° | 0.00
2: C1-C2-N3-N4 62°; N6-C7-N8-C9 -18°; C7-N8-C10-Cl11 -67°; C1-C2-C12-C13 -160°; N15-C16-N17-N18 -36°; hydrogen bond N17-H···N4 2.01 Å | 0.04
3: C1-C2-N3-N4 -143°; N6-C7-N8-C9 -45°; C7-N8-C10-Cl11 -71°; C1-C2-C12-C13 49°; N15-C16-N17-N18 57°; hydrogen bond N17-H···N4 1.99 Å | 2.37
4: C1-C2-N3-N4 38°; N6-C7-N8-C9 -98°; C7-N8-C10-Cl11 150°; C1-C2-C12-C13 -177°; N15-C16-N17-N18 53°; hydrogen bond N17-H···N4 2.22 Å | 2.76
5: C1-C2-N3-N4 70°; N6-C7-N8-C9 -109°; C7-N8-C10-Cl11 73°; C1-C2-C12-C13 61°; N15-C16-N17-N18 -158°; hydrogen bond O21-H···N15 2.21 Å | 3.46

C[C@@H](n1nnnc1N(C)CCl)[C@]12CCN[C@@]1(NN)N(CO)CS2

1: C1-C2-N3-N4 57°; N6-C7-N8-C9 -175°; C7-N8-C10-Cl11 86°; C1-C2-C12-C13 -57°; N15-C16-N17-N18 -47°; hydrogen bond O21-H···N15 2.03 Å | 0.00
2: C1-C2-N3-N4 64°; N6-C7-N8-C9 122°; C7-N8-C10-Cl11 82°; C1-C2-C12-C13 -53°; N15-C16-N17-N18 43° | 2.34
3: C1-C2-N3-N4 64°; N6-C7-N8-C9 -107°; C7-N8-C10-Cl11 78°; C1-C2-C12-C13 -173°; N15-C16-N17-N18 36°; hydrogen bond N18-H···O21 2.15 Å | 3.20
4: C1-C2-N3-N4 -115°; N6-C7-N8-C9 103°; C7-N8-C10-Cl11 83°; C1-C2-C12-C13 -167°; N15-C16-N17-N18 -53° | 5.55
5: C1-C2-N3-N4 70°; N6-C7-N8-C9 14°; C7-N8-C10-Cl11 69°; C1-C2-C12-C13 -171°; N15-C16-N17-N18 30° | 5.98

C[C@@H](n1nnnc1N(C)CCl)[C@]12CCN[C@]1(NN)N(CO)CS2

1: C1-C2-N3-N4 68°; N6-C7-N8-C9 -12°; C7-N8-C10-Cl11 -74°; C1-C2-C12-C13 -144°; N15-C16-N17-N18 -54°; hydrogen bond N18-H···O21 2.08 Å | 0.00
2: C1-C2-N3-N4 49°; N6-C7-N8-C9 -15°; C7-N8-C10-Cl11 103°; C1-C2-C12-C13 -84°; N15-C16-N17-N18 172°; hydrogen bond N18-H···O21 2.27 Å | 1.45
3: C1-C2-N3-N4 60°; N6-C7-N8-C9 11°; C7-N8-C10-Cl11 65°; C1-C2-C12-C13 -64°; N15-C16-N17-N18 -70° | 1.70
4: C1-C2-N3-N4 70°; N6-C7-N8-C9 -12°; C7-N8-C10-Cl11 -72°; C1-C2-C12-C13 -144°; N15-C16-N17-N18 15° | 2.93
5: C1-C2-N3-N4 53°; N6-C7-N8-C9 -15°; C7-N8-C10-Cl11 -75°; C1-C2-C12-C13 -80°; N15-C16-N17-N18 -37° | 3.63

CS(=O)(=O)[C@@H]1CCN(C(F)(F)F)C(=O)C1

1: C1-S2-C5-C6 -177°; C7-N8-C9-F10 -146° | 0.00
2: C1-S2-C5-C6 -166°; C7-N8-C9-F10 145° | 0.58
3: C1-S2-C5-C6 -68°; C7-N8-C9-F10 -29° | 0.93
4: C1-S2-C5-C6 62°; C7-N8-C9-F10 -30° | 1.33
5: C1-S2-C5-C6 71°; C7-N8-C9-F10 142° | 1.53